Computed conformers (isolated molecules, atoms numbered as in the SMILES, hydrogens last, from a machine-learned potential, ±0.4 kJ/mol):

CC(=O)CC(=O)/C=C(/O)OC(C)=O

conformer: shape, ΔE (kJ/mol)
- 1: C1-C2-C4-C5 47°; C2-C4-C5-O6 -99°; C4-C5-C7-C8 2°; C7-C8-O9-H20 157°; C7-C8-O10-C11 -157°; hydrogen bond O9-H···O13 1.75 Å, 0.0
- 2: C1-C2-C4-C5 -60°; C2-C4-C5-O6 99°; C4-C5-C7-C8 -6°; C7-C8-O9-H20 -157°; C7-C8-O10-C11 154°; hydrogen bond O9-H···O13 1.75 Å, 0.4
- 3: C1-C2-C4-C5 -58°; C2-C4-C5-O6 110°; C4-C5-C7-C8 173°; C7-C8-O9-H20 176°; C7-C8-O10-C11 -58°, 5.4
- 4: C1-C2-C4-C5 -79°; C2-C4-C5-O6 94°; C4-C5-C7-C8 179°; C7-C8-O9-H20 -175°; C7-C8-O10-C11 175°; hydrogen bond O9-H···O13 1.70 Å, 9.6

CC(=O)CC(=O)/C=C(\O)OC(C)=O

- 1: C1-C2-C4-C5 -79°; C2-C4-C5-O6 86°; C4-C5-C7-C8 178°; C7-C8-O9-H20 0°; C7-C8-O10-C11 -20°; hydrogen bond O9-H···O6 1.56 Å, 0.0
- 2: C1-C2-C4-C5 -77°; C2-C4-C5-O6 90°; C4-C5-C7-C8 178°; C7-C8-O9-H20 0°; C7-C8-O10-C11 -13°; hydrogen bond O9-H···O6 1.56 Å, 0.1
- 3: C1-C2-C4-C5 -77°; C2-C4-C5-O6 110°; C4-C5-C7-C8 177°; C7-C8-O9-H20 -2°; C7-C8-O10-C11 109°; hydrogen bond O9-H···O6 1.62 Å, 0.8
- 4: C1-C2-C4-C5 -79°; C2-C4-C5-O6 16°; C4-C5-C7-C8 -179°; C7-C8-O9-H20 0°; C7-C8-O10-C11 5°; hydrogen bond O9-H···O6 1.57 Å, 3.3
- 5: C1-C2-C4-C5 -169°; C2-C4-C5-O6 96°; C4-C5-C7-C8 179°; C7-C8-O9-H20 0°; C7-C8-O10-C11 -18°; hydrogen bond O9-H···O6 1.56 Å, 4.6